**Reaction thermochemistry (computed, isolated molecules, 298.15 K, machine-learned potential, ±3 kJ/mol)**

reaction	type	ΔH (kJ/mol)
OCc1coc(S)n1 + O[N+](=O)[O-] (nitric acid) -> O=[N+]([O-])c1oc(S)nc1CO + O (water)	nitration of the aromatic ring with nitric acid	-98.2
OCc1coc(S)n1 -> O=Cc1coc(S)n1 + [H][H] (hydrogen)	loss of hydrogen from the alcohol	70.8
OCc1coc(S)n1 + C (methane) -> CO (methanol) + Cc1coc(S)n1	exchange of groups with methane	17.7
OCc1coc(S)n1 + ClCl (chlorine) -> OCc1nc(S)oc1Cl + Cl (hydrogen chloride)	chlorination of the aromatic ring	-105.0
OCc1coc(S)n1 + ClCl (chlorine) -> OC(Cl)c1coc(S)n1 + Cl (hydrogen chloride)	chlorination of a saturated carbon	-134.5
OCc1nc(Br)co1 -> O=Cc1nc(Br)co1 + [H][H] (hydrogen)	loss of hydrogen from the alcohol	84.0
OCc1nc(Br)co1 + O[N+](=O)[O-] (nitric acid) -> O=[N+]([O-])c1oc(CO)nc1Br + O (water)	nitration of the aromatic ring with nitric acid	-82.8
OCc1nc(Br)co1 + ClCl (chlorine) -> OC(Cl)c1nc(Br)co1 + Cl (hydrogen chloride)	chlorination of a saturated carbon	-128.1
OCc1nc(Br)co1 + C (methane) -> CO (methanol) + Cc1nc(Br)co1	exchange of groups with methane	12.4
OCc1nc(Br)co1 + Cl (hydrogen chloride) -> OCc1nc(Cl)co1 + Br (hydrogen bromide)	exchange of bromine for chlorine	4.0
OCc1nc(Br)co1 + ClCl (chlorine) -> OCc1nc(Br)c(Cl)o1 + Cl (hydrogen chloride)	chlorination of the aromatic ring	-103.1
OCc1nc(Cl)co1 + O[N+](=O)[O-] (nitric acid) -> O=[N+]([O-])c1oc(CO)nc1Cl + O (water)	nitration of the aromatic ring with nitric acid	-82.7
OCc1nc(Cl)co1 -> O=Cc1nc(Cl)co1 + [H][H] (hydrogen)	loss of hydrogen from the alcohol	83.9
OCc1nc(Cl)co1 + C (methane) -> CO (methanol) + Cc1nc(Cl)co1	exchange of groups with methane	12.3
OCc1nc(Cl)co1 + ClCl (chlorine) -> OC(Cl)c1nc(Cl)co1 + Cl (hydrogen chloride)	chlorination of a saturated carbon	-128.0
OCc1nc(Cl)co1 + ClCl (chlorine) -> OCc1nc(Cl)c(Cl)o1 + Cl (hydrogen chloride)	chlorination of the aromatic ring	-102.6
OCc1nc(O)co1 + ClCl (chlorine) -> OCc1nc(O)c(Cl)o1 + Cl (hydrogen chloride)	chlorination of the aromatic ring	-100.9
OCc1nc(O)co1 -> O=Cc1nc(O)co1 + [H][H] (hydrogen)	loss of hydrogen from the alcohol	80.6
OCc1nc(O)co1 + C (methane) -> CO (methanol) + Cc1nc(O)co1	exchange of groups with methane	12.7
OCc1nc(O)co1 + ClCl (chlorine) -> Oc1coc(C(O)Cl)n1 + Cl (hydrogen chloride)	chlorination of a saturated carbon	-129.0
OCc1nc(O)co1 + O[N+](=O)[O-] (nitric acid) -> O=[N+]([O-])c1oc(CO)nc1O + O (water)	nitration of the aromatic ring with nitric acid	-112.9